Computed reaction enthalpies from bond strengths (gas phase, 298.15 K, bond dissociation enthalpies in kJ/mol, machine-learned potential, ±2 kJ/mol):

CC(=O)Oc1cc(C(N)=O)no1 + [H][H] -> CC=O + NC(=O)c1cc(O)on1
Broken: C-O in CC(=O)Oc1cc(C(N)=O)no1 274, H-H in [H][H] 435
Formed: C-H in CC=O 373, O-H in NC(=O)c1cc(O)on1 330
ΔH = 709 - 703 = 6 kJ/mol